Effects of one substituent (calculated, gas phase, 298.15 K, from a machine-learned potential, ±0.02 eV):

Bond dissociation enthalpy:

substituent	molecule	product	bond dissociation enthalpy (eV)
dimethylamino	CC(=O)c1cccc2ccc(N(C)C)cc12	CC(=O)c1cccc2[c]cc(N(C)C)cc12 + [H]	4.887
ethyl	CCc1ccc2cccc(C(C)=O)c2c1	CCc1c[c]c2cccc(C(C)=O)c2c1 + [H]	4.892
methyl	CC(=O)c1cccc2ccc(C)cc12	CC(=O)c1cccc2[c]cc(C)cc12 + [H]	4.893
hydroxymethyl	CC(=O)c1cccc2ccc(CO)cc12	CC(=O)c1cccc2[c]cc(CO)cc12 + [H]	4.895
amino	CC(=O)c1cccc2ccc(N)cc12	CC(=O)c1cccc2[c]cc(N)cc12 + [H]	4.900
methylthio	CSc1ccc2cccc(C(C)=O)c2c1	CSc1c[c]c2cccc(C(C)=O)c2c1 + [H]	4.901
methoxy	COc1ccc2cccc(C(C)=O)c2c1	COc1c[c]c2cccc(C(C)=O)c2c1 + [H]	4.904
mercapto	CC(=O)c1cccc2ccc(S)cc12	CC(=O)c1cccc2[c]cc(S)cc12 + [H]	4.904
methoxycarbonyl	COC(=O)c1ccc2cccc(C(C)=O)c2c1	COC(=O)c1c[c]c2cccc(C(C)=O)c2c1 + [H]	4.910
chloro	CC(=O)c1cccc2ccc(Cl)cc12	CC(=O)c1cccc2[c]cc(Cl)cc12 + [H]	4.911
methylsulfonyl	CC(=O)c1cccc2ccc(S(C)(=O)=O)cc12	CC(=O)c1cccc2[c]cc(S(C)(=O)=O)cc12 + [H]	4.916
nitro	CC(=O)c1cccc2ccc([N+](=O)[O-])cc12	CC(=O)c1cccc2[c]cc([N+](=O)[O-])cc12 + [H]	4.929

Proton affinity:

substituent	molecule	product	proton affinity (eV)
methylsulfonyl	CS(=O)(=O)C1CN(C(=O)O)CCO1	CS(=O)(=O)C1CN(C(=O)O)CC[OH+]1	8.149
H	O=C(O)N1CCOCC1	O=C(O)N1CC[OH+]CC1	8.215
ethynyl	C#CC1CN(C(=O)O)CCO1	C#CC1CN(C(=O)O)CC[OH+]1	8.253
carboxy	O=C(O)C1CN(C(=O)O)CCO1	O=C(O)C1CN(C(=O)O)CC[OH+]1	8.309
formyl	O=CC1CN(C(=O)O)CCO1	O=CC1CN(C(=O)O)CC[OH+]1	8.341
ethyl	CCC1CN(C(=O)O)CCO1	CCC1CN(C(=O)O)CC[OH+]1	8.402
isopropyl	CC(C)C1CN(C(=O)O)CCO1	CC(C)C1CN(C(=O)O)CC[OH+]1	8.438
cyclopropyl	O=C(O)N1CCOC(C2CC2)C1	O=C(O)N1CC[OH+]C(C2CC2)C1	8.525
phenyl	O=C(O)N1CCOC(c2ccccc2)C1	O=C(O)N1CC[OH+]C(c2ccccc2)C1	8.544
hydroxymethyl	O=C(O)N1CCOC(CO)C1	O=C(O)N1CC[OH+]C(CO)C1	8.578
acetyl	CC(=O)C1CN(C(=O)O)CCO1	CC(=O)C1CN(C(=O)O)CC[OH+]1	8.621
benzyl	O=C(O)N1CCOC(Cc2ccccc2)C1	O=C(O)N1CC[OH+]C(Cc2ccccc2)C1	8.703